Computed effects of one substituent (gas phase, 298.15 K, ±0.5 kcal/mol)

Bond dissociation enthalpy:

substituent     molecule                product                           bond dissociation enthalpy (kcal/mol)
H               CCCc1ccccc1             [CH3] + [CH2]Cc1ccccc1            90.0
methylsulfonyl  CS(=O)(=O)CCCc1ccccc1   [CH2]S(C)(=O)=O + [CH2]Cc1ccccc1  94.3
benzyl          c1ccc(CCCCc2ccccc2)cc1  [CH2]Cc1ccccc1 + [CH2]Cc1ccccc1   90.4
bromo           BrCCCc1ccccc1           [CH2]Br + [CH2]Cc1ccccc1          91.4
vinyl           C=CCCCc1ccccc1          [CH2]C=C + [CH2]Cc1ccccc1         75.7
methylsulfinyl  CS(=O)CCCc1ccccc1       [CH2]S(C)=O + [CH2]Cc1ccccc1      91.1
tert-butyl      CC(C)(C)CCCc1ccccc1     [CH2]C(C)(C)C + [CH2]Cc1ccccc1    89.5
methylthio      CSCCCc1ccccc1           [CH2]SC + [CH2]Cc1ccccc1          82.9

Deprotonation enthalpy:

substituent    molecule         product             deprotonation enthalpy (kcal/mol)
hydroxy        C=C(O)CO         C=C([O-])CO         345.7
tert-butyl     C=C(O)CC(C)(C)C  C=C([O-])CC(C)(C)C  354.2
H              C=C(C)O          C=C(C)[O-]          358.3
dimethylamino  C=C(O)CN(C)C     C=C([O-])CN(C)C     357.7
phenyl         C=C(O)Cc1ccccc1  C=C([O-])Cc1ccccc1  352.1
2-oxopropyl    C=C(O)CCC(C)=O   C=C([O-])CCC(C)=O   350.1
formyl         C=C(O)CC=O       C=C([O-])CC=O       346.4
aminomethyl    C=C(O)CCN        C=C([O-])CCN        354.5

substituent      molecule                 product                     deprotonation enthalpy (kcal/mol)
methylsulfonyl   C=CCCC(C=C)S(C)(=O)=O    C=CCC[C-](C=C)S(C)(=O)=O    351.8
acetyl           C=CCCC(C=C)C(C)=O        C=CCC[C-](C=C)C(C)=O        350.8
cyano            C=CCCC(C#N)C=C           C=CCC[C-](C#N)C=C           353.0
nitro            C=CCCC(C=C)[N+](=O)[O-]  C=CCC[C-](C=C)[N+](=O)[O-]  341.1
methoxycarbonyl  C=CCCC(C=C)C(=O)OC       C=CCC[C-](C=C)C(=O)OC       352.9
formyl           C=CCCC(C=C)C=O           C=CCC[C-](C=C)C=O           347.8
carboxy          C=CCCC(C=C)C(=O)O        C=CCC[C-](C=C)C(=O)O        350.6
carbamoyl        C=CCCC(C=C)C(N)=O        C=CCC[C-](C=C)C(N)=O        355.2